Reaction enthalpies from bond strengths, computed (gas phase, 298.15 K, bond dissociation enthalpies in kcal/mol, from a machine-learned potential, ±0.6 kcal/mol)

CON1CCC(C(N)=O)CC1=O + hydrogen bromide (Br) → NBr + CON1CCC(C=O)CC1=O; broken N-C in CON1CCC(C(N)=O)CC1=O 100.0, Br-H in hydrogen bromide (Br) 87.2; formed N-Br in NBr 52.1, C-H in CON1CCC(C=O)CC1=O 89.8; ΔH 187.2 - 141.9 = 45.3 kcal/mol

CON1CCC(C=O)CC1=O + water (O) → formic acid (O=CO) + CON1CCCCC1=O; broken C-C in CON1CCC(C=O)CC1=O 81.8, O-H in water (O) 118.6; formed C-O in formic acid (O=CO) 109.2, C-H in CON1CCCCC1=O 99.3; ΔH 200.4 - 208.5 = -8.1 kcal/mol

CON1CCC(CN)CC1=O + hydrogen peroxide (OO) → NCC1CCN(O)C(=O)C1 + methyl hydroperoxide (COO); broken N-O in CON1CCC(CN)CC1=O 59.6, O-O in hydrogen peroxide (OO) 50.1; formed N-O in NCC1CCN(O)C(=O)C1 72.0, O-O in methyl hydroperoxide (COO) 44.1; ΔH 109.7 - 116.1 = -6.4 kcal/mol